# Bond dissociation enthalpy by substituent, computed (gas phase, 298.15 K, from a machine-learned potential, ±0.03 eV)

| substituent | molecule | product | bond dissociation enthalpy (eV) |
| --- | --- | --- | --- |
| cyclobutyl | NC(Oc1ccccc1)C(=O)NCC1CCC1 | [NH2] + O=C([CH]Oc1ccccc1)NCC1CCC1 | 3.607 |
| carbamoyl | NC(=O)CNC(=O)C(N)Oc1ccccc1 | NC(=O)CNC(=O)[CH]Oc1ccccc1 + [NH2] | 3.524 |
| methyl | CCNC(=O)C(N)Oc1ccccc1 | CCNC(=O)[CH]Oc1ccccc1 + [NH2] | 3.537 |
| isopropenyl | C=C(C)CNC(=O)C(N)Oc1ccccc1 | C=C(C)CNC(=O)[CH]Oc1ccccc1 + [NH2] | 3.535 |
| acetamido | CC(=O)NCNC(=O)C(N)Oc1ccccc1 | CC(=O)NCNC(=O)[CH]Oc1ccccc1 + [NH2] | 3.497 |
| H | CNC(=O)C(N)Oc1ccccc1 | CNC(=O)[CH]Oc1ccccc1 + [NH2] | 3.543 |